**Deprotonation enthalpies (calculated, gas phase, 298.15 K, machine-learned potential, ±0.5 kcal/mol)**

NCc1cnc(CO)cn1:

ion formed: atom; deprotonation enthalpy (kcal/mol)
NCc1cnc(C[O-])cn1: O; 364.1
[NH-]Cc1cnc(CO)cn1: N; 380.7

NCc1cnc(N)cn1:

[NH-]c1cnc(CN)cn1: N; 352.2
[NH-]Cc1cnc(N)cn1: N; 387.5

NCc1cnc(S)cn1:

NCc1cnc([S-])cn1: S; 331.3
[NH-]Cc1cnc(S)cn1: N; 381.5

NCc1cnccn1:

[NH-]Cc1cnccn1: N; 383.3

Nc1cnc(C(=O)O)cn1:

[NH-]c1cnc(C(=O)O)cn1: N; 340.9
Nc1cnc(C(=O)[O-])cn1: O; 342.9

Nc1cnc(C(F)(F)F)cn1:

[NH-]c1cnc(C(F)(F)F)cn1: N; 346.1

Nc1cnc(C=O)cn1:

[NH-]c1cnc(C=O)cn1: N; 339.4

Nc1cnc(CO)cn1:

Nc1cnc(C[O-])cn1: O; 368.5